Isomers, calculated (gas phase, 298.15 K)

C8H13NO (±0.5 kcal/mol)

isomer: ΔH relative to the lowest isomer listed (kcal/mol)
N#C[C@H]1CCCC[C@H](O)C1: 0.0
C=CN1CCCC[C@H]1C=O: 17.3
C1N[C@H]2CC[C@@H]3CC[C@@]32O1: 19.1
C=C[C@H]1OCC[C@@H]1/C=C\N: 28.2
C#C[C@H]1CC[C@H](OC)CN1: 49.6

C15H16O2 (±0.7 kcal/mol)

O=C(O)C[C@@H]1C=C[C@H](Cc2ccccc2)C=C1: 0.0
COc1ccc(-c2ccc(CCO)cc2)cc1: 7.0
OCC[C@H](Oc1ccccc1)c1ccccc1: 7.9
c1ccc(O[C@H]2CC[C@H](c3ccco3)C2)cc1: 18.2
COOc1cccc(CCc2ccccc2)c1: 62.9

C7H15NO2Si (±0.2 kcal/mol)

COC(=O)[C@H]1N[C@@H]1[Si](C)(C)C: 0.0
COC(=O)[C@H]1N[C@H]1[Si](C)(C)C: 1.3

C10H10O5 (±0.2 kcal/mol)

COC(=O)/C(O)=C/C(=O)Cc1ccco1: 0.0
COC(=O)/C(O)=C\C(=O)Cc1ccco1: 9.0

C5H10OS (±0.3 kcal/mol)

OC[C@H]1CCCS1: 0.0
CS/C=C\[C@H](C)O: 16.0
CO/C=C(\C)SC: 24.8

C4H8N2O2 (±0.18 kcal/mol)

CC/C=N/C[N+](=O)[O-]: 0.0
CC/C=N\C[N+](=O)[O-]: 3.3

C11H20 (±0.2 kcal/mol)

C1CC[C@H]2CCCC[C@@H]2CC1: 0.0
C1CC[C@H]2CCCC[C@H]2CC1: 0.8

C3H6O4S (±0.18 kcal/mol)

C/C=C\OS(=O)(=O)O: 0.0
C/C=C/OS(=O)(=O)O: 0.4